# Geometry, calculated (gas phase, Å, at the energy minimum)

## CN[C@H]1CC[C@H]2S[C@H](S(C)(=O)=O)C[C@]21C, C10H19NO2S2

Rotational constants (GHz): 0.863, 0.366, 0.314

34
C10H19NO2S2
C 0.1032 0.3867 1.0063
H -0.4325 1.2288 1.4484
C 1.3516 0.6693 -1.2518
H 0.1529 -0.9539 -3.0907
C 0.5501 -1.3833 -2.1678
H -1.9202 -2.5912 3.5459
H 1.2436 2.8485 0.4659
H -3.5943 -2.2900 3.0090
C -1.0751 1.3779 -1.0108
H 0.6647 -2.4550 -2.3258
N 2.3546 1.3165 -0.4257
O -2.2143 0.1684 3.1248
C 2.0986 2.7306 -0.1996
O -2.9206 -0.5638 0.8620
H -0.7707 2.4000 -0.7816
C 1.8391 -0.6777 -1.7723
H 1.8835 3.2843 -1.1226
H 2.3329 -1.2183 -0.9628
H 2.5426 -0.5723 -2.5980
H -2.4489 -3.1156 1.9087
H 1.1541 0.4791 1.2777
H -1.4499 -1.1060 -1.2898
H 3.2569 1.2034 -0.8672
H -1.2015 1.3059 -2.0928
C -2.5570 -2.3732 2.6930
H 0.1041 -1.1879 2.5245
S -0.1131 -2.1975 0.3658
C -0.3986 -1.0488 -1.0172
C -0.4076 -0.9305 1.5972
H 2.9605 3.1824 0.2869
S -2.1418 -0.7818 2.0498
H 1.1063 1.3011 -2.1209
C -0.0187 0.3825 -0.5318
H -2.0345 1.1814 -0.5368

## CN[C@H]1CCC[C@](/C(=N\O)OC)([N+](=O)[O-])[C@H]1C#N, C10H16N4O4

Rotational constants (GHz): 0.592, 0.376, 0.344

34
C10H16N4O4
H -1.9139 -4.1790 1.3215
H -1.0957 2.4037 -2.3024
N -0.4123 0.9938 1.8758
N 1.3891 1.5201 -2.2633
C -0.4831 -0.0610 0.7712
N 0.7822 -1.9125 -1.8334
H 3.4073 1.7489 -2.7198
C 0.6373 0.1863 -0.2675
C 0.4316 1.4375 -1.1830
N 0.6723 -1.7519 2.2117
H -1.9229 2.2309 0.0513
H -3.0237 1.4246 -1.0454
H -1.1179 0.6513 -2.4411
C 2.7811 1.5914 -1.8449
C -0.2962 -1.4077 1.4532
H -0.1320 -4.0278 1.3064
H 0.5883 2.3039 -0.5424
H 2.1818 -1.0421 3.0408
H -2.6182 -0.0390 0.9167
H 3.1475 0.6988 -1.3244
H 1.2547 0.7507 -2.9082
H 1.5799 0.2788 0.2688
O 1.5734 -0.6852 2.3911
H 2.9072 2.4468 -1.1818
H -1.0412 -3.5806 2.7640
O 0.3249 1.9514 1.7322
C -1.0644 -3.6082 1.6773
O -1.1599 0.8115 2.8198
H -1.9845 -0.7695 -0.5482
O -1.2504 -2.2914 1.1520
C -2.0188 1.3788 -0.6271
C -0.9816 1.4798 -1.7376
C 0.7265 -1.0035 -1.1198
C -1.8683 0.0703 0.1366

## CN[C@H]1CCC[C@@H](C(C)(C)C)C1, C11H23N

Rotational constants (GHz): 1.617, 0.524, 0.446

35
C11H23N
C 0.5139 3.3990 2.5151
N -0.3199 2.4841 1.7501
C 0.1863 -2.2442 -2.3677
H -2.5709 -0.9049 -0.7760
C -0.8927 -0.0634 -2.7841
C 1.5430 -0.8200 1.5607
H -0.2377 -1.8828 1.0152
C 0.6503 -1.4830 0.5167
C 0.8508 0.3729 2.2066
H 1.3292 1.7478 0.6425
H 0.3242 -3.0923 -1.6989
H 1.1774 -2.3281 0.0745
H -2.4926 -2.1177 -2.0496
C 0.2221 -0.4868 -0.5636
H 0.8536 2.9197 3.4310
H 1.5124 0.8424 2.9358
C 0.4192 1.3794 1.1498
H -1.7967 -2.4629 -0.4702
H -1.3678 -0.5303 -3.6480
H 1.1713 -1.8933 -2.6827
H 1.1403 -0.1114 -1.0363
C -0.6111 -1.1161 -1.7093
H 1.8283 -1.5462 2.3231
H -0.3400 -2.6058 -3.2522
H -0.7551 1.4491 -0.6351
H -0.0751 4.2685 2.7996
C -1.9430 -1.6803 -1.2145
H -1.3786 0.3757 0.6116
H -0.7731 3.0022 1.0081
H 2.4686 -0.4873 1.0808
H 1.4000 3.7427 1.9641
H -0.0438 0.0444 2.7433
H 0.0331 0.4063 -3.1224
H -1.5613 0.7180 -2.4266
C -0.4647 0.7043 0.1090

## CN[C@H]1CCC[C@H](C(C)=O)C1, C9H17NO

Rotational constants (GHz): 1.937, 0.686, 0.577

28
C9H17NO
O -3.3840 -0.0879 0.8202
H 1.6585 1.4232 1.0761
H 1.7183 1.8885 -1.3723
H 3.7442 0.6074 0.1912
H -0.7268 1.2558 1.4058
C 1.0978 0.7812 0.3783
C -1.4226 0.4499 -1.1349
C -0.2042 0.3622 1.0558
H -1.4377 -2.1187 2.2341
C -0.1293 0.8556 -1.8327
H -0.3520 1.4853 -2.6951
C -1.1291 -0.4013 0.0945
C 3.2159 -0.1354 -0.4216
H -2.3123 -2.9072 0.9354
C 0.7919 1.6008 -0.8742
N 1.8684 -0.4162 0.0507
H -1.9754 1.3371 -0.8191
C -2.3442 -2.0676 1.6313
H -0.6138 -1.3168 -0.2081
H -2.0742 -0.0978 -1.8175
H 3.1870 0.2329 -1.4455
H 1.9296 -0.9878 0.8837
H -3.2222 -2.1525 2.2636
H 0.3806 -0.0356 -2.2041
C -2.3908 -0.7831 0.8421
H 0.3102 2.5288 -0.5542
H 3.7937 -1.0571 -0.4220
H 0.0223 -0.2434 1.9384